Bond strengths (computed, isolated molecules, 298.15 K, ±0.5 kcal/mol)

CC(=O)NC=CCN(C)C:

bond,radicals formed,bond dissociation enthalpy (kcal/mol)
C-N,CC([NH])=O + [CH]=CCN(C)C,113.6
C-H,CC(=O)NC=[C]CN(C)C + hydrogen atom ([H]),112.6
C-H,CC(=O)N[C]=CCN(C)C + hydrogen atom ([H]),111.3
C-H,[CH2]C(=O)NC=CCN(C)C + hydrogen atom ([H]),97.8
C-C,[CH]=CNC(C)=O + [CH2]N(C)C,97.4
N-H,CC(=O)[N]C=CCN(C)C + hydrogen atom ([H]),97.3
C-H,[CH2]N(C)CC=CNC(C)=O + hydrogen atom ([H]),95.9
C-C,methyl radical ([CH3]) + CN(C)CC=CN[C]=O,89.0
C-N,acetyl radical (C[C]=O) + CN(C)CC=C[NH],85.2
C-H,CC(=O)NC=C[CH]N(C)C + hydrogen atom ([H]),81.6
C-N,C[N]CC=CNC(C)=O + methyl radical ([CH3]),79.3
C-N,[CH2]C=CNC(C)=O + C[N]C,66.2

N#Cc1ccc2cccc(N)c2c1:

bond,radicals formed,bond dissociation enthalpy (kcal/mol)
C-C,[C]#N + Nc1cccc2cc[c]cc12,134.4
C-H,N#Cc1[c]cc2cccc(N)c2c1 + hydrogen atom ([H]),114.6
C-H,N#Cc1ccc2[c]ccc(N)c2c1 + hydrogen atom ([H]),114.3
C-H,N#Cc1ccc2cc[c]c(N)c2c1 + hydrogen atom ([H]),113.6
C-H,N#Cc1c[c]c2cccc(N)c2c1 + hydrogen atom ([H]),113.6
C-H,N#Cc1[c]c2c(N)cccc2cc1 + hydrogen atom ([H]),112.9
C-H,N#Cc1ccc2c[c]cc(N)c2c1 + hydrogen atom ([H]),112.7
C-N,N#Cc1ccc2ccc[c]c2c1 + amino radical ([NH2]),104.8
N-H,N#Cc1ccc2cccc([NH])c2c1 + hydrogen atom ([H]),87.5

CCCN=CC[N+](=O)[O-]:

bond,radicals formed,bond dissociation enthalpy (kcal/mol)
C-H,[CH2]CCN=CC[N+](=O)[O-] + hydrogen atom ([H]),102.0
C-H,C[CH]CN=CC[N+](=O)[O-] + hydrogen atom ([H]),100.0
C-H,CCCN=[C]C[N+](=O)[O-] + hydrogen atom ([H]),98.5
C-C,methyl radical ([CH3]) + [CH2]CN=CC[N+](=O)[O-],90.7
C-C,[CH]=NCCC + [CH2][N+](=O)[O-],88.3
C-H,CCCN=C[CH][N+](=O)[O-] + hydrogen atom ([H]),88.2
C-H,CC[CH]N=CC[N+](=O)[O-] + hydrogen atom ([H]),85.6
C-N,[CH2]CC + [N]=CC[N+](=O)[O-],78.2
C-C,ethyl radical ([CH2]C) + [CH2]N=CC[N+](=O)[O-],77.7
C-N,[CH2]C=NCCC + O=[N+][O-],48.1

CC(C)(C)C1CCC(Cc2ccccc2)C1:

bond,radicals formed,bond dissociation enthalpy (kcal/mol)
C-H,CC(C)(C)C1CCC(Cc2cc[c]cc2)C1 + hydrogen atom ([H]),112.8
C-H,CC(C)(C)C1CCC(Cc2c[c]ccc2)C1 + hydrogen atom ([H]),112.4
C-H,CC(C)(C)C1CCC(Cc2[c]cccc2)C1 + hydrogen atom ([H]),112.3
C-C,[CH2]C1CCC(C(C)(C)C)C1 + phenyl radical ([c]1ccccc1),103.2
C-H,[CH2]C(C)(C)C1CCC(Cc2ccccc2)C1 + hydrogen atom ([H]),101.6
C-H,CC(C)(C)C1C[CH]C(Cc2ccccc2)C1 + hydrogen atom ([H]),96.7
C-H,CC(C)(C)C1[CH]C(Cc2ccccc2)CC1 + hydrogen atom ([H]),96.4
C-H,CC(C)(C)C1[CH]CC(Cc2ccccc2)C1 + hydrogen atom ([H]),96.0
C-H,CC(C)(C)C1CC[C](Cc2ccccc2)C1 + hydrogen atom ([H]),95.4
C-H,CC(C)(C)[C]1CCC(Cc2ccccc2)C1 + hydrogen atom ([H]),94.4
C-H,CC(C)(C)C1CCC([CH]c2ccccc2)C1 + hydrogen atom ([H]),88.3
C-C,methyl radical ([CH3]) + C[C](C)C1CCC(Cc2ccccc2)C1,86.8
C-C,tert-butyl radical (C[C](C)C) + [CH]1CCC(Cc2ccccc2)C1,82.2
C-C,CC(C)(C)C1C[CH]CC1 + benzyl radical ([CH2]c1ccccc1),75.0